Reaction enthalpies from bond strengths, calculated (gas phase, 298.15 K, bond dissociation enthalpies in kcal/mol, machine-learned potential, ±0.5 kcal/mol)

C=C(C)CPCC(C)=O + C → CCC(C)=O + C=C(C)CP: ΔH 8.0 kcal/mol
  broken: C-P in C=C(C)CPCC(C)=O 69.4, C-H in C 104.7
  formed: C-C in CCC(C)=O 84.6, P-H in C=C(C)CP 81.5

O=CCCC(F)F + N → NC(F)F + CCC=O: ΔH 1.5 kcal/mol
  broken: C-C in O=CCCC(F)F 96.1, N-H in N 107.2
  formed: C-N in NC(F)F 100.1, C-H in CCC=O 101.7